## Bond dissociation enthalpy by substituent, computed (gas phase, 298.15 K, from a machine-learned potential, ±3 kJ/mol)

| substituent | molecule | product | bond dissociation enthalpy (kJ/mol) |
| --- | --- | --- | --- |
| methyl | CC(N)c1ccccc1 | CC(N)c1[c]cccc1 + [H] | 470.5 |
| amino | NC(N)c1ccccc1 | NC(N)c1[c]cccc1 + [H] | 470.7 |
| ethyl | CCC(N)c1ccccc1 | CCC(N)c1[c]cccc1 + [H] | 470.8 |
| hydroxy | NC(O)c1ccccc1 | NC(O)c1[c]cccc1 + [H] | 471.5 |
| methoxycarbonyl | COC(=O)C(N)c1ccccc1 | COC(=O)C(N)c1[c]cccc1 + [H] | 472.8 |
| phenoxy | NC(Oc1ccccc1)c1ccccc1 | NC(Oc1ccccc1)c1[c]cccc1 + [H] | 473.3 |